# Calculated bond dissociation enthalpy by substituent (isolated molecules, 298.15 K, ±0.03 eV)

| substituent | molecule | product | bond dissociation enthalpy (eV) |
| --- | --- | --- | --- |
| aminomethyl | NCCOC(=O)OCF | NCCOC([O])=O + [CH2]F | 4.094 |
| 2-hydroxyethyl | O=C(OCF)OCCCO | [O]C(=O)OCCCO + [CH2]F | 4.127 |
| methoxymethyl | COCCOC(=O)OCF | COCCOC([O])=O + [CH2]F | 4.097 |
| acetamido | CC(=O)NCOC(=O)OCF | CC(=O)NCOC([O])=O + [CH2]F | 4.055 |
| fluoro | O=C(OCF)OCF | [O]C(=O)OCF + [CH2]F | 4.125 |
| H | COC(=O)OCF | COC([O])=O + [CH2]F | 4.097 |
| cyclobutyl | O=C(OCF)OCC1CCC1 | [O]C(=O)OCC1CCC1 + [CH2]F | 4.088 |
| nitro | O=C(OCF)OC[N+](=O)[O-] | [O]C(=O)OC[N+](=O)[O-] + [CH2]F | 4.197 |

| substituent | molecule | product | bond dissociation enthalpy (eV) |
| --- | --- | --- | --- |
| cyano | N#Cc1ccc2nc(Cc3ccccc3)[nH]c2c1 | N#Cc1c[c]c2nc(Cc3ccccc3)[nH]c2c1 + [H] | 4.990 |
| bromo | Brc1ccc2nc(Cc3ccccc3)[nH]c2c1 | Brc1c[c]c2nc(Cc3ccccc3)[nH]c2c1 + [H] | 4.968 |
| ethyl | CCc1ccc2nc(Cc3ccccc3)[nH]c2c1 | CCc1c[c]c2nc(Cc3ccccc3)[nH]c2c1 + [H] | 4.953 |
| aminomethyl | NCc1ccc2nc(Cc3ccccc3)[nH]c2c1 | NCc1c[c]c2nc(Cc3ccccc3)[nH]c2c1 + [H] | 4.954 |
| H | c1ccc(Cc2nc3ccccc3[nH]2)cc1 | [c]1cccc2[nH]c(Cc3ccccc3)nc12 + [H] | 4.959 |
| hydroxymethyl | OCc1ccc2nc(Cc3ccccc3)[nH]c2c1 | OCc1c[c]c2nc(Cc3ccccc3)[nH]c2c1 + [H] | 4.960 |
| amino | Nc1ccc2nc(Cc3ccccc3)[nH]c2c1 | Nc1c[c]c2nc(Cc3ccccc3)[nH]c2c1 + [H] | 4.954 |
| methoxy | COc1ccc2nc(Cc3ccccc3)[nH]c2c1 | COc1c[c]c2nc(Cc3ccccc3)[nH]c2c1 + [H] | 4.958 |
| methylthio | CSc1ccc2nc(Cc3ccccc3)[nH]c2c1 | CSc1c[c]c2nc(Cc3ccccc3)[nH]c2c1 + [H] | 4.958 |
| formyl | O=Cc1ccc2nc(Cc3ccccc3)[nH]c2c1 | O=Cc1c[c]c2nc(Cc3ccccc3)[nH]c2c1 + [H] | 4.979 |
| vinyl | C=Cc1ccc2nc(Cc3ccccc3)[nH]c2c1 | C=Cc1c[c]c2nc(Cc3ccccc3)[nH]c2c1 + [H] | 4.955 |
| hydroxy | Oc1ccc2nc(Cc3ccccc3)[nH]c2c1 | Oc1c[c]c2nc(Cc3ccccc3)[nH]c2c1 + [H] | 4.963 |

| substituent | molecule | product | bond dissociation enthalpy (eV) |
| --- | --- | --- | --- |
| 2-oxopropyl | CC(=O)Cc1cccc(NC(C)=O)c1 | CC(=O)Cc1cc[c]c(NC(C)=O)c1 + [H] | 4.913 |
| methylsulfinyl | CC(=O)Nc1cccc(S(C)=O)c1 | CC(=O)Nc1[c]ccc(S(C)=O)c1 + [H] | 4.925 |
| carboxymethyl | CC(=O)Nc1cccc(CC(=O)O)c1 | CC(=O)Nc1[c]ccc(CC(=O)O)c1 + [H] | 4.921 |
| methylsulfonyl | CC(=O)Nc1cccc(S(C)(=O)=O)c1 | CC(=O)Nc1[c]ccc(S(C)(=O)=O)c1 + [H] | 4.922 |
| trifluoromethoxy | CC(=O)Nc1cccc(OC(F)(F)F)c1 | CC(=O)Nc1[c]ccc(OC(F)(F)F)c1 + [H] | 4.945 |
| nitro | CC(=O)Nc1cccc([N+](=O)[O-])c1 | CC(=O)Nc1[c]ccc([N+](=O)[O-])c1 + [H] | 4.930 |
| methylthio | CSc1cccc(NC(C)=O)c1 | CSc1cc[c]c(NC(C)=O)c1 + [H] | 4.932 |
| hydroxymethyl | CC(=O)Nc1cccc(CO)c1 | CC(=O)Nc1[c]ccc(CO)c1 + [H] | 4.916 |
| propynyl | CC#Cc1cccc(NC(C)=O)c1 | CC#Cc1cc[c]c(NC(C)=O)c1 + [H] | 4.921 |
| acetoxy | CC(=O)Nc1cccc(OC(C)=O)c1 | CC(=O)Nc1[c]ccc(OC(C)=O)c1 + [H] | 4.928 |
| chloromethyl | CC(=O)Nc1cccc(CCl)c1 | CC(=O)Nc1[c]ccc(CCl)c1 + [H] | 4.911 |
| H | CC(=O)Nc1ccccc1 (acetamidobenzene) | CC(=O)Nc1[c]cccc1 + [H] | 4.895 |